Bonds broken and formed, calculated (gas phase, 298.15 K, bond dissociation enthalpies in kJ/mol, ±2 kJ/mol)

COC1CC(C(N)=O)CO1 + C -> CN + COC1CC(C=O)CO1; broken N-C in COC1CC(C(N)=O)CO1 421.3, C-H in C 438.0; formed N-C in CN 352.4, C-H in COC1CC(C=O)CO1 375.8; ΔH 859.3 - 728.2 = 131.1 kJ/mol

CSCC=NCN + [H][H] -> N + CN=CCSC; broken N-C in CSCC=NCN 320.5, H-H in [H][H] 435.4; formed N-H in N 448.6, C-H in CN=CCSC 371.3; ΔH 755.9 - 819.9 = -64.0 kJ/mol

C#Cc1ccnc(C=O)n1 + S -> O=Cc1nccc(S)n1 + C#C; broken C-C in C#Cc1ccnc(C=O)n1 552.5, S-H in S 380.5; formed C-S in O=Cc1nccc(S)n1 358.7, C-H in C#C 557.2; ΔH 933.0 - 915.9 = 17.1 kJ/mol

c1ccc(OCc2ccoc2)cc1 + Cl -> ClC(Oc1ccccc1)c1ccoc1 + [H][H]; broken C-H in c1ccc(OCc2ccoc2)cc1 361.1, Cl-H in Cl 431.1; formed C-Cl in ClC(Oc1ccccc1)c1ccoc1 303.1, H-H in [H][H] 435.4; ΔH 792.2 - 738.5 = 53.7 kJ/mol